Computed electron affinities of radicals (gas phase, 298.15 K, machine-learned potential, ±0.02 eV):

radical: anion; electron affinity (eV)
[CH2]C(=O)c1ncccc1S(C)(=O)=O: [CH2-]C(=O)c1ncccc1S(C)(=O)=O; 2.460
[CH2]S(=O)(=O)c1cccnc1C(C)=O: [CH2-]S(=O)(=O)c1cccnc1C(C)=O; 2.609
CC(=O)c1ncccc1[O]: CC(=O)c1ncccc1[O-]; 2.934